Conformers (computed, isolated molecules, atoms numbered as in the SMILES, hydrogens last, from a machine-learned potential, ±0.004 eV)

COc1ccccc1/C(=N\OC(C)(C)C)N(C)C:

| conformer | shape | ΔE (eV) |
| --- | --- | --- |
| 1 | C1-O2-C3-C4 6°; C7-C8-C9-N10 -111°; C9-N10-O11-C12 -169°; N10-O11-C12-C13 -62°; C8-C9-N16-C17 -177° | 0.000 |
| 2 | C1-O2-C3-C4 -2°; C7-C8-C9-N10 65°; C9-N10-O11-C12 -179°; N10-O11-C12-C13 -61°; C8-C9-N16-C17 178° | 0.067 |
| 3 | C1-O2-C3-C4 142°; C7-C8-C9-N10 -70°; C9-N10-O11-C12 178°; N10-O11-C12-C13 -63°; C8-C9-N16-C17 -38° | 0.084 |
| 4 | C1-O2-C3-C4 142°; C7-C8-C9-N10 -69°; C9-N10-O11-C12 -176°; N10-O11-C12-C13 -60°; C8-C9-N16-C17 -178° | 0.084 |

CC(=O)Oc1ccc2nc(O)[nH]c2c1:

| conformer | shape | ΔE (eV) |
| --- | --- | --- |
| 1 | C1-C2-O4-C5 179°; C2-O4-C5-C6 -128°; N9-C10-O11-H20 1° | 0.000 |
| 2 | C1-C2-O4-C5 0°; C2-O4-C5-C6 -91°; N9-C10-O11-H20 0° | 0.157 |
| 3 | C1-C2-O4-C5 178°; C2-O4-C5-C6 -132°; N9-C10-O11-H20 179° | 0.291 |

C1C[C@H]2CNC[C@H]3CNC[C@]32S1:

| conformer | shape | ΔE (eV) |
| --- | --- | --- |
| 1 | C2 on C3 equatorial; C8 on C7 equatorial; C10 on C11 axial; S12 on C11 equatorial | 0.000 |
| 2 | differs in other angles | 0.047 |
| 3 | differs in other angles | 0.098 |
| 4 | differs in other angles | 0.124 |
| 5 | differs in other angles | 0.206 |

C1C[C@H]2CNC[C@@H]3CNC[C@@]32S1:

| conformer | shape | ΔE (eV) |
| --- | --- | --- |
| 1 | C2 on C3 axial; C8 on C7 equatorial; C10 on C11 axial; S12 on C11 equatorial | 0.000 |
| 2 | differs in other angles | 0.142 |
| 3 | differs in other angles | 0.191 |
| 4 | differs in other angles | 0.272 |

O=C(N[C@]12CCC[C@H]1COCS2)n1ccc(F)c1:

| conformer | shape | ΔE (eV) |
| --- | --- | --- |
| 1 | O1-C2-N3-C4 5°; C2-N3-C4-C5 60°; O1-C2-N13-C14 -11°; N3 on C4 axial; C5 on C4 equatorial; C7 on C8 axial | 0.000 |
| 2 | O1-C2-N3-C4 10°; C2-N3-C4-C5 -58°; O1-C2-N13-C14 167°; N3 on C4 axial; C5 on C4 equatorial; C7 on C8 axial | 0.097 |
| 3 | O1-C2-N3-C4 6°; C2-N3-C4-C5 -60°; O1-C2-N13-C14 -14°; N3 on C4 equatorial; C5 on C4 axial; C7 on C8 equatorial | 0.156 |
| 4 | O1-C2-N3-C4 13°; C2-N3-C4-C5 -55°; O1-C2-N13-C14 170° | 0.187 |
| 5 | O1-C2-N3-C4 8°; C2-N3-C4-C5 -65°; O1-C2-N13-C14 166° | 0.229 |

O=C(/C=C/C1CC1)CCO:

| conformer | shape | ΔE (eV) |
| --- | --- | --- |
| 1 | O1-C2-C3-C4 0°; C3-C4-C5-C6 147°; O1-C2-C8-C9 -5°; C2-C8-C9-O10 63°; C8-C9-O10-H22 -65°; hydrogen bond O10-H···O1 2.12 Å | 0.000 |
| 2 | O1-C2-C3-C4 179°; C3-C4-C5-C6 -74°; O1-C2-C8-C9 3°; C2-C8-C9-O10 -63°; C8-C9-O10-H22 67°; hydrogen bond O10-H···O1 2.13 Å | 0.074 |
| 3 | O1-C2-C3-C4 -1°; C3-C4-C5-C6 -63°; O1-C2-C8-C9 3°; C2-C8-C9-O10 -63°; C8-C9-O10-H22 65°; hydrogen bond O10-H···O1 2.13 Å | 0.081 |
| 4 | O1-C2-C3-C4 1°; C3-C4-C5-C6 67°; O1-C2-C8-C9 5°; C2-C8-C9-O10 -64°; C8-C9-O10-H22 65°; hydrogen bond O10-H···O1 2.13 Å | 0.082 |
| 5 | O1-C2-C3-C4 3°; C3-C4-C5-C6 74°; O1-C2-C8-C9 6°; C2-C8-C9-O10 -63°; C8-C9-O10-H22 64°; hydrogen bond O10-H···O1 2.12 Å | 0.083 |